**Tautomers (calculated, gas phase, 298.15 K, machine-learned potential, ±3 kJ/mol)**

| tautomer A | tautomer B | ΔH (A to B) (kJ/mol) | ΔG (A to B) (kJ/mol) | B at equilibrium (%) |
| --- | --- | --- | --- | --- |
| CC(=O)Nc1cc(C(C)C)cc(Br)n1 | CC(=O)N=c1cc(C(C)C)cc(Br)[nH]1 | 46.2 | 48.2 | <1 |
| CC(=O)Nc1cc(C(C)C)cc(Br)n1 | C=C(O)NC1=CC(=C(C)C)C=C(Br)N1 | 215.6 | 211.3 | <1 |
| CC(=O)Nc1cc(C(C)C)cc(Br)n1 | C=C(O)N=c1cc(C(C)C)cc(Br)[nH]1 | 154.0 | 157.5 | <1 |
| CC(=O)Nc1cc(C(C)C)cc(Br)n1 | CC(=O)NC1=CC(=C(C)C)C=C(Br)N1 | 107.5 | 100.7 | <1 |
| CC(=O)Nc1cc(C2CC2)cc(O)n1 | CC(=O)NC1=CC(=C2CC2)CC(O)=N1 | 147.2 | 142.6 | <1 |
| CC(=O)Nc1cc(C2CC2)cc(O)n1 | C=C(O)N=c1cc(C2CC2)cc(O)[nH]1 | 168.6 | 171.9 | <1 |
| CC(=O)Nc1cc(C2CC2)cc(O)n1 | CC(=O)NC1=CC(=C2CC2)CC(=O)N1 | 111.6 | 107.7 | <1 |
| CC(=O)Nc1cc(C2CC2)cc(O)n1 | C=C(O)Nc1cc(C2CC2)cc(O)n1 | 92.8 | 96.5 | <1 |